Computed geometry (isolated molecules, Å, at the energy minimum):

26
C11H12N2O
H -1.11 -1.80 0.43
C -0.56 0.94 -1.46
H 0.97 -0.15 1.61
C 2.51 0.81 -0.46
H -3.20 -0.60 0.89
C 1.78 -0.77 1.24
C 0.98 -1.03 -1.14
H -3.86 2.75 -0.24
C -0.31 -0.30 -0.88
N -3.91 1.75 -0.12
C -2.46 -0.16 0.24
N 2.80 1.91 -0.66
C -1.74 1.63 -1.20
H 3.01 -1.20 -0.43
H 0.17 1.38 -2.12
H 3.76 -1.51 1.86
C -1.28 -0.84 -0.03
H 0.84 -2.10 -0.96
H 2.65 -1.04 3.25
O 1.73 -2.13 1.66
C -2.70 1.09 -0.34
C 2.76 -1.28 2.20
H 1.30 -0.90 -2.17
H -1.92 2.59 -1.66
C 2.14 -0.58 -0.21
H -4.36 1.51 0.74

Structure: N#C[C@H](Cc1ccc(N)cc1)[C@@H]1CO1

25
C9H9BN2O4
H 3.65 -0.31 -1.10
B 2.31 -1.24 -0.06
O 3.24 -0.27 -0.23
H 1.27 1.72 -0.41
N -2.99 1.63 -2.13
O -2.64 2.38 -3.03
C 0.95 0.09 1.74
H -3.38 0.06 -0.02
C 0.25 1.36 -0.32
O -4.12 1.19 -1.99
H -0.45 2.38 -2.09
H 0.51 0.02 2.73
C 0.62 -2.36 1.41
H 1.37 -2.75 -0.85
H 2.37 -1.50 2.11
C 1.60 -1.27 1.37
C -1.99 1.25 -1.13
H 1.76 0.82 1.78
C -2.36 0.41 -0.09
N -0.15 -3.22 1.36
C -0.09 0.52 0.74
H -1.68 -0.59 1.67
O 2.05 -2.11 -1.06
C -0.69 1.73 -1.27
C -1.40 0.06 0.85

Structure: N#C[C@H](Cc1ccc([N+](=O)[O-])cc1)B(O)O

22
C10H9NO2
O -1.30 -1.45 2.29
C 0.77 -1.33 -0.33
C 0.82 0.03 -0.02
C 0.85 -1.75 -1.66
H -3.17 -1.12 1.00
C 0.71 0.49 1.40
O -2.70 -0.27 1.00
H 1.00 2.02 -0.83
C -0.74 0.83 1.82
H 1.06 -0.28 2.08
C 0.98 -0.82 -2.68
H -0.74 1.11 2.87
H 1.32 1.38 1.57
N -1.63 2.88 0.46
H 0.67 -2.05 0.46
C 1.03 0.53 -2.38
C 0.96 0.96 -1.06
H 1.13 1.26 -3.17
H 0.81 -2.81 -1.88
C -1.60 -0.43 1.73
H 1.04 -1.15 -3.71
C -1.27 1.96 1.05

Structure: N#C[C@H](Cc1ccccc1)C(=O)O

31
C15H14N2
H -0.36 2.81 -2.86
H -0.86 2.94 -0.46
C 0.53 -1.50 2.54
C -0.57 1.90 -2.31
N -0.23 0.59 -4.32
C -1.36 0.87 1.27
H -1.35 -1.31 -0.33
H 0.54 1.79 1.75
C 2.47 -1.54 0.55
C -1.14 0.82 -0.22
C 2.20 -2.70 1.28
C -1.14 -0.40 -0.88
H -1.91 -0.02 1.58
C -0.85 1.97 -0.95
C -0.57 0.67 -2.97
H 2.75 -3.61 1.08
H -0.86 -1.45 -2.74
H 3.22 -1.56 -0.22
C 1.23 -2.68 2.27
H 1.02 -3.57 2.85
C 1.76 -0.37 0.81
C 0.79 -0.34 1.81
H -0.24 1.00 3.12
H -0.22 -1.49 3.32
N -2.75 2.98 1.98
C -2.16 2.04 1.66
H -0.41 1.43 -4.85
C -0.86 -0.48 -2.24
H 1.96 0.52 0.23
H -0.60 -0.22 -4.79
C -0.02 0.90 2.06

Structure: N#C[C@H](Cc1ccccc1)c1ccc(N)cc1

26
C13H10FNO
H 2.68 -0.57 1.20
C -2.21 0.10 1.09
C 1.21 -0.04 -0.27
C 0.48 -1.84 -1.72
C -3.06 1.24 -0.63
C 2.31 1.93 0.71
H -2.06 -0.62 1.87
C 2.13 -2.26 0.01
C 0.42 -0.51 -1.32
H -4.18 -0.45 0.14
H 2.79 -2.96 0.50
H -3.59 1.70 -1.44
C 2.06 -0.93 0.39
H 0.22 0.93 2.13
H 0.77 2.01 -0.67
C -3.32 0.19 0.18
C -0.04 1.54 1.27
C -1.37 1.11 0.76
N 3.29 2.35 1.16
F 1.40 -3.98 -1.42
H -0.25 0.17 -1.84
H -0.08 2.58 1.59
C 1.05 1.39 0.19
C 1.33 -2.69 -1.04
H -0.12 -2.21 -2.54
O -1.87 1.82 -0.29

Structure: N#C[C@H](Cc1ccco1)c1ccc(F)cc1

20
C7H8BNO2S
H -0.01 2.39 -1.45
C -0.49 -2.58 -1.62
H -0.51 -3.23 -2.48
N 2.53 1.45 -1.54
H -2.55 -2.48 -1.02
C 0.24 -1.10 0.22
H 2.00 -0.65 1.35
H -1.78 -0.90 0.95
C 1.15 1.23 0.67
H 0.48 -0.20 2.11
O -0.67 2.46 -0.75
B -0.28 1.90 0.42
C 1.96 1.33 -0.54
C -1.11 -1.33 0.21
O -1.13 1.91 1.49
S 1.00 -1.93 -1.08
H -1.97 2.32 1.28
C -1.53 -2.18 -0.84
C 1.01 -0.23 1.16
H 1.65 1.81 1.45

Structure: N#C[C@H](Cc1cccs1)B(O)O